Geometry of CO[C@@](O)(CC#N)Cc1ccc(C#N)cc1, C12H12N2O2, calculated (gas phase, Å, at the energy minimum):

28
CO[C@@](O)(CC#N)Cc1ccc(C#N)cc1 C12H12N2O2
C -1.32 2.57 -1.03
O -0.35 1.67 -0.51
C 0.10 0.68 -1.39
O -0.95 -0.16 -1.81
C 0.65 1.25 -2.70
C 1.70 2.23 -2.47
N 2.53 3.01 -2.28
C 1.17 -0.10 -0.63
C 0.62 -0.81 0.57
C 0.21 -2.14 0.47
C -0.34 -2.80 1.56
C -0.49 -2.13 2.77
C -1.05 -2.81 3.90
N -1.51 -3.35 4.82
C -0.09 -0.80 2.88
C 0.46 -0.15 1.79
H -1.75 3.08 -0.18
H -0.87 3.30 -1.70
H -2.11 2.03 -1.56
H -1.28 -0.62 -1.03
H -0.17 1.71 -3.26
H 1.03 0.43 -3.31
H 1.62 -0.82 -1.31
H 1.95 0.61 -0.33
H 0.34 -2.67 -0.46
H -0.64 -3.84 1.48
H -0.21 -0.28 3.83
H 0.76 0.89 1.87

Rotational constants (GHz): 1.366, 0.246, 0.244